Geometry and vibrations of C=CO[C@H](N)/C=C/C(C)(C)C, C9H17NO (calculated, isolated molecules, Å, at the energy minimum)

28
C9H17NO
H 0.321 -2.125 -2.022
C 0.136 2.062 -0.069
C -0.619 -0.331 -0.418
H -0.914 2.389 1.805
C -0.210 -4.307 1.111
H -1.439 -0.035 -1.060
H -1.990 2.185 -0.490
H 1.014 0.216 0.745
H 0.003 -5.210 1.660
C -1.042 2.495 -0.932
H 1.448 3.623 -0.800
H 2.303 2.235 -0.119
H 0.007 3.788 1.236
O 0.613 -2.079 0.621
H -1.128 -4.267 0.546
C -0.521 -1.812 -0.216
H -0.977 2.072 -1.935
H 0.845 2.411 1.957
N -0.469 -2.468 -1.492
H -1.409 -2.168 0.313
H 1.570 -3.401 1.779
H -1.053 3.581 -1.025
C 0.010 2.700 1.318
C 0.207 0.568 0.111
C 0.667 -3.302 1.194
H -0.370 -3.468 -1.387
H 1.554 2.112 -1.714
C 1.441 2.535 -0.716

Harmonic vibrations (cm^-1): 34, 64, 103, 113, 164, 203, 230, 234, 235, 286, 303, 317, 339, 357, 378, 429, 455, 496, 526, 593, 664, 714, 786, 825, 835, 855, 899, 947, 953, 961, 969, 997, 1000, 1013, 1032, 1052, 1072, 1164, 1218, 1226, 1234, 1247, 1313, 1318, 1338, 1352, 1387, 1397, 1401, 1427, 1439, 1454, 1486, 1491, 1494, 1510, 1510, 1526, 1668, 1674, 1728, 3024, 3026, 3031, 3041, 3100, 3103, 3106, 3108, 3110, 3111, 3155, 3176, 3185, 3199, 3268, 3514, 3604
Zero-point energy: 156.2 kcal/mol
Entropy at 298.15 K (vibrations below 60 cm^-1 counted as 60): 466.3 J/(mol K)
Rotational constants (GHz): 2.294, 0.481, 0.447